# Heats of reaction (calculated, isolated molecules, 298.15 K, from a machine-learned potential, ±0.6 kcal/mol)

| reaction | type | reaction enthalpy (kcal/mol) |
| --- | --- | --- |
| C=CCCC=CCCl + [H][H] = CCCCC=CCCl | hydrogenation of the C=C bond | -30.3 |
| C=CCCC=CCCl + C=CC=C = C=CCCC1CC=CCC1CCl | Diels-Alder reaction with 1,3-butadiene | -39.9 |
| CN(C)C(=O)CC(F)F + ClCl = CN(C)C(=O)CC(F)(F)Cl + Cl | chlorination of a saturated carbon | -27.5 |
| CN(C)C(=O)CC(F)F + O = CNC + O=C(O)CC(F)F | hydrolysis of the C(=O)-N bond | 6.7 |
| [N-]=[N+]=NCC[N+](=O)[O-] + C#C = O=[N+]([O-])CCn1ccnn1 | addition of acetylene to the azide | -66.3 |
| [N-]=[N+]=NCC[N+](=O)[O-] + 3 [H][H] = [N-]=[N+]=NCCN + 2 O | reduction of the nitro group with hydrogen | -105.1 |